## Tautomers, computed (gas phase, 298.15 K, from a machine-learned potential, ±1.6 kJ/mol)

tautomer A	tautomer B	ΔH (A to B) (kJ/mol)	ΔG (A to B) (kJ/mol)
C#CCCCC=C(O)O	C#CCCCCC(=O)O	-96	-99
C=C(C)CC=C(O)O	C=C(C)CCC(=O)O	-100	-101